Reaction thermochemistry (calculated, gas phase, 298.15 K, ±0.03 eV):

reaction: heat of reaction (eV) | ΔG (eV)
CSC1CC(C)CCC1(O)O -> CSC1CC(C)CCC1=O + O (water): 0.373 | -0.160